## Computed reaction thermochemistry (gas phase, 298.15 K, ±3 kJ/mol)

reaction,reaction enthalpy (kJ/mol)
COc1ccn[nH]1 + ClCl -> COc1[nH]ncc1Cl + Cl,-98
COc1ccn[nH]1 + O[N+](=O)[O-] -> COc1cc([N+](=O)[O-])n[nH]1 + O,-114
CC(=O)CC=CC(F)F + O -> CC(=O)CCC(O)C(F)F,-55
CC(=O)CC=CC(F)F + C#N -> CC(O)(C#N)CC=CC(F)F,-45